Geometry of CSc1cccc2cc(C(C)=O)[nH]c12, C11H11NOS (calculated, gas phase, Å, at the energy minimum)

25
C11H11NOS
H 3.4976 -2.3129 -0.6738
S -2.2323 1.2966 1.9774
C 1.8546 -2.2594 0.6926
H -0.5258 0.6049 -3.4122
H 3.4084 -3.6876 0.4527
C 2.8309 -3.0115 -0.1690
H -1.1106 2.5791 3.6162
H -3.1087 2.4688 -0.5282
C 0.8158 -0.9519 -1.2908
C -0.9199 2.3996 2.5605
H -2.3668 2.1557 -2.8624
H 1.3917 -1.3394 -2.1138
O 1.7892 -2.4159 1.8993
N 0.0555 -0.6001 0.7923
C 0.9568 -1.3067 0.0318
H -0.9516 3.3411 2.0193
C -2.3053 1.7788 -0.7464
H 0.0568 1.9358 2.4459
C -0.2327 0.0144 -1.3502
H 2.2997 -3.5742 -0.9358
C -0.6837 0.2021 -0.0222
H -0.0767 -0.7399 1.7798
C -1.8777 1.5978 -2.0770
C -1.7164 1.0932 0.3022
C -0.8488 0.7315 -2.3883

Rotational constants (GHz): 0.965, 0.442, 0.318